# Reaction enthalpies from bond strengths (computed, gas phase, 298.15 K, bond dissociation enthalpies in kJ/mol, machine-learned potential, ±2 kJ/mol)

C=Cc1ccc(C(F)(F)F)cc1C + ammonia, N → Cc1cc(C(F)(F)F)ccc1N + ethylene, C=C: ΔH 27 kJ/mol
  broken: C-C in C=Cc1ccc(C(F)(F)F)cc1C 483, N-H in ammonia, N 449
  formed: C-N in Cc1cc(C(F)(F)F)ccc1N 443, C-H in ethylene, C=C 462